**Tautomers (computed, gas phase, 298.15 K, ±0.4 to 1 kcal/mol)**

tautomer A: tautomer B; ΔH (A to B) (kcal/mol); ΔG (A to B) (kcal/mol); B at equilibrium (%)
C#Cc1[nH]ncc1CC12CCCCCOC1CSC2: C#Cc1n[nH]cc1CC12CCCCCOC1CSC2; 1.3; 1.6; 7
C#Cc1[nH]nnc1CC([Si](C)(CSC)c1nscc1N)S(N)(=O)=O: C#Cc1n[nH]nc1CC([Si](C)(CSC)c1nscc1N)S(N)(=O)=O; -3.4; -3.6; >99
C#Cc1nn[nH]c1CC([Si](C)(CSC)c1nscc1N)S(N)(=O)=O: C#Cc1n[nH]nc1CC([Si](C)(CSC)c1nscc1N)S(N)(=O)=O; -3.3; -3.2; >99
C#Cc1[nH]nnc1OC: C#Cc1n[nH]nc1OC; -3.2; -3.1; >99
C#Cc1nn[nH]c1OC: C#Cc1n[nH]nc1OC; -5.9; -5.7; >99
C#Cc1nnc(Br)[nH]1: C#Cc1nc(Br)n[nH]1; -5.8; -5.7; >99
C#Cc1n[nH]c(Br)n1: C#Cc1nc(Br)n[nH]1; -0.6; -0.6; 74